Computed geometry (gas phase, Å, at the energy minimum)

25
C7H6BF3N4O4
N -2.41 -0.05 -4.13
O 1.36 1.35 -1.70
H 0.99 2.32 0.42
C -0.76 0.65 -2.87
C -1.26 -0.15 -4.72
F 0.97 -3.00 0.69
F 1.80 -4.05 2.37
C -0.04 2.04 0.65
H -1.41 1.59 3.32
B 0.01 1.24 -1.62
O 0.75 -2.21 2.76
O -0.70 1.62 -0.55
N 0.61 -0.23 1.43
H -1.18 -0.55 -5.72
O -2.09 0.50 -2.88
F 2.70 -2.22 1.68
H -0.58 2.91 1.02
C -0.08 0.95 1.65
C 0.33 -0.96 2.46
H -0.81 -0.75 4.22
C -0.76 0.89 2.83
N -0.48 -0.35 3.36
H 1.69 1.02 -2.55
N -0.19 0.27 -3.98
C 1.55 -2.85 1.86

Structure: OB(OCc1c[nH]c(OC(F)(F)F)n1)c1ncno1